**Calculated geometry and vibrations (isolated molecules, Å, at the energy minimum)**

CO/C(CCC#N)=N\C[Si](C)(C)C, C9H18N2OSi:

Vibrational wavenumbers, cm⁻¹: 27, 41, 48, 60, 88, 97, 147, 150, 160, 168, 176, 202, 209, 215, 222, 228, 252, 274, 333, 353, 376, 481, 568, 582, 618, 632, 680, 686, 695, 708, 716, 765, 781, 831, 845, 868, 881, 890, 936, 1008, 1056, 1084, 1114, 1177, 1179, 1219, 1236, 1244, 1264, 1277, 1282, 1288, 1295, 1372, 1409, 1455, 1461, 1462, 1464, 1466, 1472, 1477, 1480, 1480, 1488, 1514, 1516, 1739, 2298, 3021, 3024, 3025, 3026, 3035, 3047, 3076, 3077, 3094, 3106, 3106, 3109, 3109, 3111, 3114, 3119, 3137, 3157
Zero-point energy: 162.6 kcal/mol
Entropy at 298.15 K (vibrations below 60 cm^-1 counted as 60): 562.7 J/(mol K)
Rotational constants (GHz): 0.862, 0.521, 0.395

31
CO/C(CCC#N)=N\C[Si](C)(C)C
H -3.4806 -1.1004 -2.1715
H -1.1280 -2.3109 -0.5864
O -0.3198 0.0084 2.1144
C 2.0929 -0.3620 1.7675
C -3.2162 -0.1127 -1.7905
H -3.8189 0.0746 -0.9006
N 0.3827 -1.2175 0.3094
C 3.0652 -0.8683 0.7065
H -0.8916 1.1850 3.6364
H 2.2649 -0.9076 2.6979
H -3.5007 0.6207 -2.5465
C -0.3742 -0.3141 -2.9351
H 0.4767 1.8324 2.7164
H 0.6902 -0.2431 -2.7084
H 4.0811 -0.8563 1.0991
Si -1.3897 -0.0050 -1.4042
H -0.6021 0.4231 -3.7069
H 0.0982 1.7465 -0.4958
H 2.2982 0.6882 1.9763
H 2.8087 -1.8851 0.4197
C 0.0363 0.9282 3.1364
C -1.0021 -1.3348 -0.1139
H -0.5714 -1.3040 -3.3493
N 3.0128 0.6684 -1.4130
C 3.0299 -0.0305 -0.4922
C -0.9717 1.6732 -0.6988
H -1.5149 1.8637 0.2274
C 0.6602 -0.5414 1.3403
H -1.2243 2.4608 -1.4108
H -1.7114 -1.2658 0.7155
H 0.7197 0.4864 3.8606

CC[C@H]1CCN(CO)C1, C7H15NO:

Vibrational wavenumbers, cm⁻¹: 41, 110, 115, 142, 215, 241, 261, 333, 392, 401, 412, 470, 629, 644, 778, 797, 877, 920, 960, 981, 988, 1020, 1046, 1063, 1088, 1101, 1152, 1162, 1173, 1210, 1234, 1238, 1278, 1289, 1302, 1320, 1332, 1336, 1373, 1382, 1393, 1404, 1418, 1447, 1494, 1500, 1506, 1510, 1514, 1524, 1534, 2907, 2933, 2972, 3019, 3034, 3035, 3045, 3062, 3066, 3090, 3107, 3109, 3116, 3123, 3823
Zero-point energy: 137.9 kcal/mol
Entropy at 298.15 K (vibrations below 60 cm^-1 counted as 60): 404.2 J/(mol K)
Rotational constants (GHz): 3.712, 0.846, 0.731

24
CC[C@H]1CCN(CO)C1
C -1.2800 1.7676 -0.0907
H -3.1286 1.1304 -1.0182
H -1.1665 2.6774 -0.6844
H -3.3589 2.1898 0.3708
C -2.7503 1.3788 -0.0260
H -0.9142 2.0043 0.9130
H 1.2859 2.0312 -0.3082
H 2.7972 -0.2945 -0.3112
H 1.4538 1.0651 -1.7692
H 1.3377 -1.9612 1.8182
C 1.1982 -2.2921 0.7799
C 1.0993 1.0485 -0.7405
H 1.8818 0.2245 1.1129
H 2.3380 -3.1189 -0.5160
H -0.5747 -0.3905 1.1905
H -1.1998 -1.3217 -0.1868
H 0.3558 -2.9891 0.7441
H -2.9012 0.5085 0.6130
C -0.4214 -0.6251 0.1218
N 0.9008 -1.1950 -0.1018
O 2.4038 -2.9202 0.4215
H -0.7548 0.4599 -1.6963
C -0.4026 0.6771 -0.6862
C 1.8007 -0.0547 0.0498